Computed positions (Å) and forces (kcal/mol/Å, ±0.2), a distorted molecule. Atoms in the order of the SMILES, hydrogens last

COC/C=C/C=C/C=C/C#N

Energy above the relaxed shape: 13.7 kcal/mol

{"atoms": ["C", "O", "C", "C", "C", "C", "C", "C", "C", "C", "N", "H", "H", "H", "H", "H", "H", "H", "H", "H", "H", "H"],
 "positions": [[-2.088, 0.314, -3.317], [-1.314, -0.812, -3.669], [-0.978, -1.606, -2.548], [0.011, -0.936, -1.65], [-0.197, -0.704, -0.345], [0.773, -0.064, 0.515], [0.573, 0.172, 1.828], [1.556, 0.819, 2.66], [1.369, 1.061, 3.971], [2.361, 1.707, 4.767], [3.093, 2.189, 5.374], [-3.02, 0.009, -2.829], [-2.322, 0.838, -4.238], [-1.547, 0.987, -2.647], [-0.554, -2.522, -2.959], [-1.88, -1.869, -1.982], [0.944, -0.623, -2.109], [-1.136, -1.01, 0.106], [1.711, 0.24, 0.063], [-0.36, -0.13, 2.291], [2.486, 1.124, 2.195], [0.456, 0.772, 4.471]],
 "forces": [[-0.3, 0.1, -0.2], [0.2, -0.1, -0.6], [-0.8, -0.2, 0.4], [0.1, 0.1, 1.2], [-0.2, -0.4, -1.3], [-0.2, 0.1, 0.9], [0.0, -0.3, -1.1], [-0.2, 0.9, 2.8], [-1.2, -1.6, -3.8], [-222.7, -146.5, -183.8], [224.7, 147.9, 185.8], [0.1, 0.0, 0.1], [0.0, -0.1, 0.1], [0.0, 0.0, 0.1], [0.1, 0.0, -0.1], [0.4, 0.1, -0.1], [0.0, 0.0, -0.1], [0.1, 0.1, 0.1], [0.2, 0.1, -0.1], [0.0, -0.1, 0.0], [-0.1, -0.2, 0.0], [-0.2, -0.1, -0.2]]}